Bond strengths of CCc1ccc2ccc(S)cc2n1 (computed, gas phase, 298.15 K, ±2 kJ/mol):

bond: radicals formed, bond dissociation enthalpy (kJ/mol)
C-H: CCc1ccc2ccc(S)[c]c2n1 + hydrogen atom ([H]), 481
C-H: CCc1ccc2c[c]c(S)cc2n1 + hydrogen atom ([H]), 474
C-H: CCc1[c]cc2ccc(S)cc2n1 + hydrogen atom ([H]), 473
C-H: CCc1ccc2[c]cc(S)cc2n1 + hydrogen atom ([H]), 472
C-H: CCc1c[c]c2ccc(S)cc2n1 + hydrogen atom ([H]), 470
C-H: [CH2]Cc1ccc2ccc(S)cc2n1 + hydrogen atom ([H]), 425
C-C: ethyl radical ([CH2]C) + Sc1ccc2cc[c]nc2c1, 410
C-S: CCc1ccc2cc[c]cc2n1 + sulfanyl radical ([SH]), 368
C-H: C[CH]c1ccc2ccc(S)cc2n1 + hydrogen atom ([H]), 363
S-H: CCc1ccc2ccc([S])cc2n1 + hydrogen atom ([H]), 338
C-C: methyl radical ([CH3]) + [CH2]c1ccc2ccc(S)cc2n1, 329